Effects of one substituent (computed, isolated molecules, 298.15 K)

Bond dissociation enthalpy (±0.4 kcal/mol):

| substituent | molecule | product | bond dissociation enthalpy (kcal/mol) |
| --- | --- | --- | --- |
| methoxycarbonyl | COC(=O)CNCN | COC(=O)[CH]NCN + [H] | 79.5 |
| ethynyl | C#CCNCN | C#C[CH]NCN + [H] | 81.1 |
| isopropyl | CC(C)CNCN | CC(C)[CH]NCN + [H] | 91.1 |
| cyclopropyl | NCNCC1CC1 | NCN[CH]C1CC1 + [H] | 91.2 |
| tert-butyl | CC(C)(C)CNCN | CC(C)(C)[CH]NCN + [H] | 92.5 |
| hydroxy | NCNCO | NCN[CH]O + [H] | 94.8 |
| chloro | NCNCCl | NCN[CH]Cl + [H] | 96.8 |
| acetoxy | CC(=O)OCNCN | CC(=O)O[CH]NCN + [H] | 97.2 |

Hydration of the carbonyl group with O (±0.9 kcal/mol):

| substituent | molecule | product | reaction enthalpy (kcal/mol) |
| --- | --- | --- | --- |
| fluoro | O=C(CCc1ccccc1)c1cccc(F)c1 | OC(O)(CCc1ccccc1)c1cccc(F)c1 | -4.4 |
| cyano | N#Cc1cccc(C(=O)CCc2ccccc2)c1 | N#Cc1cccc(C(O)(O)CCc2ccccc2)c1 | -4.1 |
| bromo | O=C(CCc1ccccc1)c1cccc(Br)c1 | OC(O)(CCc1ccccc1)c1cccc(Br)c1 | -4.0 |
| H | O=C(CCc1ccccc1)c1ccccc1 | OC(O)(CCc1ccccc1)c1ccccc1 | -3.7 |
| methylthio | CSc1cccc(C(=O)CCc2ccccc2)c1 | CSc1cccc(C(O)(O)CCc2ccccc2)c1 | -3.7 |
| hydroxy | O=C(CCc1ccccc1)c1cccc(O)c1 | Oc1cccc(C(O)(O)CCc2ccccc2)c1 | -3.6 |
| amino | Nc1cccc(C(=O)CCc2ccccc2)c1 | Nc1cccc(C(O)(O)CCc2ccccc2)c1 | -3.5 |
| methyl | Cc1cccc(C(=O)CCc2ccccc2)c1 | Cc1cccc(C(O)(O)CCc2ccccc2)c1 | -3.4 |

Proton affinity (±0.6 kcal/mol):

| substituent | molecule | product | proton affinity (kcal/mol) |
| --- | --- | --- | --- |
| H | CC(=O)CCC#N | CC(=[OH+])CCC#N | 191.1 |
| methyl | CCC(=O)CCC#N | CCC(=[OH+])CCC#N | 192.3 |
| 4-(trifluoromethyl)phenyl | N#CCCC(=O)Cc1ccc(C(F)(F)F)cc1 | N#CCCC(=[OH+])Cc1ccc(C(F)(F)F)cc1 | 193.8 |
| propynyl | CC#CCC(=O)CCC#N | CC#CCC(=[OH+])CCC#N | 196.6 |
| 4-fluorophenyl | N#CCCC(=O)Cc1ccc(F)cc1 | N#CCCC(=[OH+])Cc1ccc(F)cc1 | 196.7 |
| trimethylsilyl | C[Si](C)(C)CC(=O)CCC#N | C[Si](C)(C)CC(=[OH+])CCC#N | 204.3 |